Distorted molecules: calculated positions (Å) and forces (eV/Å, ±0.009); atoms in the order of the SMILES, hydrogens last

# NC/C=C/OCCl

Energy above the relaxed shape: 0.233 eV

15
positions, forces
N 0.004 -0.699 2.558 0.144 -2.124 0.401
C -0.682 0.222 1.699 -0.005 -0.474 -1.326
C -0.312 0.072 0.227 -1.662 -2.069 1.327
C 0.269 1.013 -0.441 1.682 3.518 0.111
O 0.673 1.061 -1.742 0.145 -0.310 -0.355
C 0.347 -0.023 -2.518 -0.206 -0.194 -1.244
Cl 1.384 -1.493 -2.199 -0.311 0.525 -0.129
H 1.012 -0.702 2.412 -0.319 0.180 -0.081
H -0.303 -1.686 2.347 0.452 1.520 0.338
H -0.476 1.225 1.987 0.230 0.852 0.412
H -1.746 0.059 1.855 -0.089 0.049 -0.171
H -0.560 -0.891 -0.223 0.118 0.221 0.052
H 0.574 1.991 0.048 -0.537 -1.336 -0.608
H 0.474 0.249 -3.595 0.226 -0.225 1.081
H -0.688 -0.332 -2.371 0.132 -0.133 0.190

# CS/C=C(\O)CSC

Energy above the relaxed shape: 3.702 eV

18
positions, forces
C 2.917 0.127 -1.537 7.051 -1.522 9.844
S 2.120 -0.956 -0.134 0.323 1.884 -2.595
C 0.530 -0.254 -0.491 1.079 0.390 2.863
C 0.067 0.649 0.453 -6.141 -5.979 -11.008
O 0.603 1.126 1.375 7.937 3.658 8.944
C -1.394 0.971 0.248 1.049 5.079 -0.425
S -2.339 0.335 1.542 -1.955 0.608 2.148
C -2.608 -1.334 1.033 1.076 -0.235 -2.475
H 3.016 1.112 -1.223 -1.010 1.871 0.588
H 2.692 0.015 -2.433 -2.567 -1.565 -7.699
H 4.178 -0.072 -1.383 -3.262 -0.145 -0.835
H -0.092 -0.748 -1.176 -0.748 -0.245 -0.755
H 1.588 0.741 1.458 -2.460 0.786 -0.332
H -1.424 2.262 0.438 -0.218 -3.512 -0.424
H -1.753 0.872 -0.799 0.236 -0.408 0.815
H -3.312 -1.962 1.569 0.370 0.326 0.573
H -2.983 -1.264 -0.003 -0.141 -0.184 0.325
H -1.580 -1.709 0.897 -0.619 -0.806 0.449

# ClCSSCc1cccs1

Energy above the relaxed shape: 8.419 eV

17
positions, forces
Cl 1.445 -3.387 0.154 0.197 -0.590 0.222
C 0.102 -2.321 -0.295 -1.234 -1.055 3.653
S 0.089 -1.839 -1.869 1.525 3.008 -3.577
S 1.751 -0.337 -1.914 -1.285 -1.876 -0.058
C 0.894 1.291 -1.282 3.242 -0.438 -13.549
C 0.187 1.028 -0.285 1.331 -0.447 11.429
C -0.895 0.993 0.355 -5.478 1.024 -19.460
C -1.439 0.940 1.427 -8.557 -1.098 11.050
C -0.361 0.903 2.155 3.853 0.115 3.066
S 1.160 1.014 1.415 0.433 -0.259 -0.498
H -0.905 -2.805 -0.161 1.034 -0.145 -0.023
H 0.118 -1.554 0.473 0.062 0.325 -0.243
H 1.859 1.802 -1.481 -1.287 0.834 0.912
H 0.039 1.343 -2.254 2.486 0.698 2.323
H -1.733 1.047 -0.871 1.205 -0.074 2.787
H -2.527 0.865 1.875 2.497 0.227 -1.541
H -0.289 0.823 3.154 -0.024 -0.248 3.506

# CN(C)[C@H](F)Cc1cccs1

Energy above the relaxed shape: 4.411 eV

23
positions, forces
C -0.169 -2.314 -0.803 -10.172 0.039 3.308
N -1.059 -0.909 -0.372 0.440 -8.891 1.657
C -2.499 -1.480 -0.111 1.471 14.742 -9.755
C -0.746 0.101 -1.124 -0.254 1.807 -2.495
F -1.205 -0.055 -2.602 0.701 0.298 1.539
C 0.716 0.567 -1.141 -1.983 -2.776 -1.586
C 1.127 0.890 0.197 1.257 1.069 0.231
C 1.135 2.194 0.580 -1.054 1.897 2.340
C 1.586 2.364 1.938 1.684 -0.563 1.413
C 2.170 1.179 2.435 -2.042 1.101 -2.439
S 1.888 -0.143 1.353 -0.075 0.707 -0.329
H 0.735 -2.065 -0.789 7.418 1.564 -0.373
H -0.682 -2.725 -1.634 0.333 0.030 -1.335
H -0.487 -2.994 0.036 0.943 0.674 -0.593
H -3.045 -0.365 0.154 0.979 -3.145 -0.277
H -2.541 -2.015 0.590 -0.302 -7.937 9.763
H -2.951 -1.682 -1.045 -0.382 -1.082 -0.708
H -1.312 0.871 -0.716 -1.405 2.147 -0.185
H 0.668 1.391 -1.803 0.495 0.994 -0.441
H 1.229 -0.244 -1.642 0.660 0.068 0.003
H 0.639 3.098 0.132 0.644 -1.452 -0.234
H 1.603 3.310 2.572 -0.062 -1.305 -1.274
H 2.658 0.924 3.308 0.704 0.012 1.772